Acidities (calculated, gas phase, 298.15 K, from a machine-learned potential, ±2 kJ/mol)

**CC(=O)Nc1cccc(S(=O)(=O)NCCl)c1**

ion formed	atom	deprotonation enthalpy (kJ/mol)
CC(=O)Nc1cccc(S(=O)(=O)[N-]CCl)c1	N	1377
CC(=O)[N-]c1cccc(S(=O)(=O)NCCl)c1	N	1407
[CH2-]C(=O)Nc1cccc(S(=O)(=O)NCCl)c1	C	1504

**O=C(C=C(O)C1CCC1)CB(O)O**

ion formed	atom	deprotonation enthalpy (kJ/mol)
O=C(C=C([O-])C1CCC1)CB(O)O	O	1396
O=C(C=C(O)C1CCC1)[CH-]B(O)O	C	1419
O=C(C=C(O)C1CCC1)CB([O-])O	O	1481

**COC(O)(C=O)CCCl**

ion formed	atom	deprotonation enthalpy (kJ/mol)
COC([O-])(C=O)CCCl	O	1449

**CN1CCC(CO)C1**

ion formed	atom	deprotonation enthalpy (kJ/mol)
CN1CCC(C[O-])C1	O	1569

**C#CCC#CCC#N**

ion formed	atom	deprotonation enthalpy (kJ/mol)
C#CCC#C[CH-]C#N	C	1463
[C-]#CCC#CCC#N	C	1556

**COC(=O)c1ccnc(C(=O)O)n1**

ion formed	atom	deprotonation enthalpy (kJ/mol)
COC(=O)c1ccnc(C(=O)[O-])n1	O	1422

**CCCNC(=O)OCC(N)=O**

ion formed	atom	deprotonation enthalpy (kJ/mol)
CCC[N-]C(=O)OCC(N)=O	N	1459
CCCNC(=O)OCC([NH-])=O	N	1497
CCCNC(=O)O[CH-]C(N)=O	C	1562